# Calculated isomers of C14H19NO5S (isolated molecules, 298.15 K, ±0.3 kcal/mol)

| isomer | ΔH relative to the lowest isomer listed (kcal/mol) |
| --- | --- |
| OCC[C@H]1COC[C@]1(S)[C@@H](O)c1cc(O)nc2c1C[C@@H]2O | 0.0 |
| OCC[C@H]1COC[C@]1(S)[C@H](O)c1cc(O)nc2c1C[C@@H]2O | 3.9 |
| OCC[C@H]1COC[C@]1(S)[C@H](O)c1cc(O)nc2c1C[C@H]2O | 2.5 |
| OCC[C@H]1COC[C@@]1(S)[C@H](O)c1cc(O)nc2c1C[C@@H]2O | 4.2 |